Relaxed molecules, calculated positions (Å). Atoms in the order of the SMILES, hydrogens last

34
C13H20O
C -2.735 -2.628 0.555
C -2.103 -1.804 -0.293
C -1.192 -0.786 0.210
C -0.439 0.167 -0.388
C 0.291 1.073 0.569
O 0.680 2.176 0.232
C 0.593 0.591 1.973
C 1.432 -0.703 2.143
C 2.180 -0.001 3.297
C 1.684 1.355 2.747
C -0.265 0.467 -1.877
C -0.835 -0.616 -2.794
C -0.967 1.785 -2.235
C 1.234 0.569 -2.200
H -2.584 -2.554 1.625
H -3.412 -3.389 0.199
H -2.285 -1.910 -1.348
H -1.140 -0.810 1.292
H -0.324 0.534 2.562
H 2.078 -0.855 1.277
H 0.904 -1.629 2.355
H 3.254 -0.155 3.364
H 1.727 -0.234 4.259
H 2.393 1.801 2.053
H 1.361 2.110 3.459
H -0.458 -1.607 -2.543
H -1.923 -0.629 -2.780
H -0.530 -0.391 -3.817
H -2.034 1.716 -2.019
H -0.850 1.974 -3.304
H -0.550 2.620 -1.684
H 1.357 0.770 -3.265
H 1.719 1.366 -1.646
H 1.738 -0.374 -1.978

Bonds of each atom but hydrogen, with their lengths:
C1: C2 1.341, H15 1.083, H16 1.079
C2: C1 1.341, C3 1.456, H17 1.076
C3: C2 1.456, C4 1.354, H18 1.084
C4: C3 1.354, C5 1.507, C11 1.529
C5: C4 1.507, O6 1.217, C7 1.515
O6: C5 1.217
C7: C5 1.515, C8 1.552, C10 1.540, H19 1.091
C8: C7 1.552, C9 1.544, H20 1.091, H21 1.087
C9: C8 1.544, C10 1.545, H22 1.087, H23 1.089
C10: C7 1.540, C9 1.545, H24 1.088, H25 1.087
C11: C4 1.529, C12 1.529, C13 1.536, C14 1.537
C12: C11 1.529, H26 1.090, H27 1.088, H28 1.091
C13: C11 1.536, H29 1.091, H30 1.092, H31 1.084
C14: C11 1.537, H32 1.091, H33 1.085, H34 1.092

Double bonds: C1=C2, C3=C4, C5=O6

SMILES: C=C/C=C(/C(=O)C1CCC1)C(C)(C)C


21
C10H10S
S 2.177 -0.929 1.548
C 1.035 0.167 2.425
C -0.145 -0.422 3.138
C -0.411 0.231 2.052
C -1.312 0.709 0.980
C -0.756 0.320 -0.369
C 0.073 1.194 -1.070
C 0.658 0.802 -2.270
C 0.418 -0.469 -2.780
C -0.415 -1.343 -2.088
C -0.994 -0.950 -0.888
H 2.078 -0.346 0.346
H 1.529 1.041 2.835
H -0.450 -1.020 3.974
H -1.391 1.797 1.043
H -2.308 0.293 1.125
H 0.267 2.181 -0.671
H 1.302 1.488 -2.803
H 0.875 -0.776 -3.709
H -0.605 -2.332 -2.478
H -1.625 -1.639 -0.341

Bonds of each atom but hydrogen, with their lengths:
S1: C2 1.810, H12 1.340
C2: S1 1.810, C3 1.499, C4 1.495, H13 1.084
C3: C2 1.499, C4 1.295, H14 1.072
C4: C2 1.495, C3 1.295, C5 1.480
C5: C4 1.480, C6 1.510, H15 1.093, H16 1.089
C6: C5 1.510, C7 1.394, C11 1.392
C7: C6 1.394, C8 1.391, H17 1.082
C8: C7 1.391, C9 1.390, H18 1.081
C9: C8 1.390, C10 1.392, H19 1.080
C10: C9 1.392, C11 1.389, H20 1.080
C11: C6 1.392, C10 1.389, H21 1.083

Double bond: C3=C4
Aromatic bonds: C6:C7, C6:C11, C7:C8, C8:C9, C9:C10, C10:C11

SMILES: S[C@@H]1C=C1Cc1ccccc1


22
C8H11FO2
C -1.677 -1.923 2.153
C -0.681 -1.530 1.347
C -0.906 -0.596 0.262
C 0.044 -0.181 -0.603
C 1.476 -0.660 -0.513
O 2.109 -0.283 0.695
C 2.302 1.114 0.774
C -0.293 0.729 -1.715
O 0.474 0.925 -2.641
C -1.653 1.415 -1.776
F -2.030 1.952 -0.558
H -2.684 -1.549 2.019
H -1.506 -2.617 2.962
H 0.324 -1.893 1.508
H -1.918 -0.223 0.166
H 2.031 -0.281 -1.374
H 1.507 -1.748 -0.537
H 2.877 1.479 -0.083
H 2.854 1.310 1.688
H 1.349 1.649 0.811
H -1.582 2.217 -2.504
H -2.416 0.699 -2.085

Bonds of each atom but hydrogen, with their lengths:
C1: C2 1.340, H12 1.083, H13 1.080
C2: C1 1.340, C3 1.449, H14 1.081
C3: C2 1.449, C4 1.350, H15 1.083
C4: C3 1.350, C5 1.513, C8 1.476
C5: C4 1.513, O6 1.415, H16 1.092, H17 1.089
O6: C5 1.415, C7 1.412
C7: O6 1.412, H18 1.095, H19 1.086, H20 1.094
C8: C4 1.476, O9 1.218, C10 1.524
O9: C8 1.218
C10: C8 1.524, F11 1.383, H21 1.085, H22 1.091
F11: C10 1.383

Double bonds: C1=C2, C3=C4, C8=O9

SMILES: C=C/C=C(\COC)C(=O)CF


24
C8H13NO2
C -0.231 -3.864 -1.895
C 0.291 -2.662 -1.251
C 0.732 -1.676 -0.713
C 1.243 -0.463 -0.075
C 0.307 0.740 -0.246
C -1.072 0.417 0.322
N -1.897 1.629 0.437
C 0.941 2.000 0.366
C 0.994 1.978 1.881
O 1.989 1.724 2.505
O -0.164 2.261 2.497
H -0.055 -4.739 -1.273
H -1.302 -3.779 -2.066
H 0.254 -4.029 -2.857
H 1.407 -0.644 0.991
H 2.219 -0.218 -0.497
H 0.199 0.929 -1.318
H -0.959 0.005 1.327
H -1.531 -0.356 -0.296
H -2.008 2.067 -0.470
H -2.827 1.387 0.753
H 0.384 2.882 0.048
H 1.963 2.096 0.008
H -0.877 2.313 1.821

Bonds of each atom but hydrogen, with their lengths:
C1: C2 1.460, H12 1.088, H13 1.088, H14 1.090
C2: C1 1.460, C3 1.207
C3: C2 1.207, C4 1.463
C4: C3 1.463, C5 1.534, H15 1.094, H16 1.091
C5: C4 1.534, C6 1.526, C8 1.538, H17 1.094
C6: C5 1.526, N7 1.471, H18 1.092, H19 1.091
N7: C6 1.471, H20 1.013, H21 1.012
C8: C5 1.538, C9 1.516, H22 1.091, H23 1.087
C9: C8 1.516, O10 1.202, O11 1.342
O10: C9 1.202
O11: C9 1.342, H24 0.984

Double bond: C9=O10
Triple bond: C2#C3

SMILES: CC#CC[C@@H](CN)CC(=O)O